**Calculated enthalpies of homolysis (gas phase, 298.15 K, machine-learned potential, ±0.5 kcal/mol)**

O=C(NC#Cc1ccnnc1)c1ccon1:

| bond | radicals formed | enthalpy of homolysis (kcal/mol) |
| --- | --- | --- |
| C-N | O=[C]c1ccon1 + [NH]C#Cc1ccnnc1 | 79.6 |
| N-H | O=C([N]C#Cc1ccnnc1)c1ccon1 + [H] (hydrogen atom) | 95.0 |
| C-C | O=[C]NC#Cc1ccnnc1 + [c]1ccon1 | 108.7 |
| C-H | O=C(NC#Cc1c[c]nnc1)c1ccon1 + [H] (hydrogen atom) | 108.9 |
| C-H | O=C(NC#Cc1[c]nncc1)c1ccon1 + [H] (hydrogen atom) | 109.0 |
| C-H | O=C(NC#Cc1[c]cnnc1)c1ccon1 + [H] (hydrogen atom) | 112.4 |
| C-H | O=C(NC#Cc1ccnnc1)c1c[c]on1 + [H] (hydrogen atom) | 119.9 |
| C-H | O=C(NC#Cc1ccnnc1)c1[c]con1 + [H] (hydrogen atom) | 123.4 |
| C-N | [NH]C(=O)c1ccon1 + [C]#Cc1ccnnc1 | 130.3 |
| C-C | [C]#CNC(=O)c1ccon1 + [c]1ccnnc1 | 130.9 |

NC(=O)c1cocc1S:

| bond | radicals formed | enthalpy of homolysis (kcal/mol) |
| --- | --- | --- |
| S-H | NC(=O)c1cocc1[S] + [H] (hydrogen atom) | 76.9 |
| C-S | NC(=O)c1[c]coc1 + [SH] (sulfanyl radical) | 94.8 |
| C-N | [NH2] (amino radical) + O=[C]c1cocc1S | 99.3 |
| C-C | N[C]=O + Sc1[c]coc1 | 110.0 |
| N-H | [NH]C(=O)c1cocc1S + [H] (hydrogen atom) | 111.5 |
| C-H | NC(=O)c1[c]occ1S + [H] (hydrogen atom) | 119.4 |
| C-H | NC(=O)c1co[c]c1S + [H] (hydrogen atom) | 120.9 |

OCC=NCOc1ccccc1:

| bond | radicals formed | enthalpy of homolysis (kcal/mol) |
| --- | --- | --- |
| C-O | [CH2]N=CCO + [O]c1ccccc1 (phenoxy radical) | 59.3 |
| C-H | O[CH]C=NCOc1ccccc1 + [H] (hydrogen atom) | 79.1 |
| C-N | [N]=CCO + [CH2]Oc1ccccc1 | 79.8 |
| C-H | OCC=N[CH]Oc1ccccc1 + [H] (hydrogen atom) | 84.3 |
| C-O | [OH] (hydroxyl radical) + [CH2]C=NCOc1ccccc1 | 85.2 |
| C-C | [CH2]O + [CH]=NCOc1ccccc1 | 91.4 |
| C-H | OC[C]=NCOc1ccccc1 + [H] (hydrogen atom) | 101.0 |
| C-O | [O]CN=CCO + [c]1ccccc1 (phenyl radical) | 101.3 |
| O-H | [O]CC=NCOc1ccccc1 + [H] (hydrogen atom) | 108.9 |
| C-H | OCC=NCOc1c[c]ccc1 + [H] (hydrogen atom) | 112.6 |
| C-H | OCC=NCOc1[c]cccc1 + [H] (hydrogen atom) | 112.9 |
| C-H | OCC=NCOc1cc[c]cc1 + [H] (hydrogen atom) | 113.7 |

C(CSC1CC1)=Nc1nccnn1:

| bond | radicals formed | enthalpy of homolysis (kcal/mol) |
| --- | --- | --- |
| C-S | [CH2]C=Nc1nccnn1 + [S]C1CC1 | 59.5 |
| C-H | [CH](C=Nc1nccnn1)SC1CC1 + [H] (hydrogen atom) | 81.0 |
| C-S | [S]CC=Nc1nccnn1 + [CH]1CC1 | 85.5 |
| C-C | [CH]=Nc1nccnn1 + [CH2]SC1CC1 | 88.3 |
| C-N | [N]=CCSC1CC1 + [c]1nccnn1 | 92.7 |
| C-H | [C](CSC1CC1)=Nc1nccnn1 + [H] (hydrogen atom) | 100.9 |
| C-H | C(CS[C]1CC1)=Nc1nccnn1 + [H] (hydrogen atom) | 101.0 |
| C-H | [c]1cnnc(N=CCSC2CC2)n1 + [H] (hydrogen atom) | 105.0 |
| C-H | [CH]1CC1SCC=Nc1nccnn1 + [H] (hydrogen atom) | 109.1 |
| C-H | [c]1cnc(N=CCSC2CC2)nn1 + [H] (hydrogen atom) | 109.9 |

O=[N+]([O-])C=Cc1ccccc1:

| bond | radicals formed | enthalpy of homolysis (kcal/mol) |
| --- | --- | --- |
| C-N | O=[N+][O-] + [CH]=Cc1ccccc1 | 72.0 |
| C-H | O=[N+]([O-])C=[C]c1ccccc1 + [H] (hydrogen atom) | 105.6 |
| C-H | O=[N+]([O-])C=Cc1[c]cccc1 + [H] (hydrogen atom) | 112.4 |
| C-H | O=[N+]([O-])C=Cc1c[c]ccc1 + [H] (hydrogen atom) | 113.1 |
| C-H | O=[N+]([O-])C=Cc1cc[c]cc1 + [H] (hydrogen atom) | 113.2 |
| C-H | O=[N+]([O-])[C]=Cc1ccccc1 + [H] (hydrogen atom) | 116.4 |
| C-C | [CH]=C[N+](=O)[O-] + [c]1ccccc1 (phenyl radical) | 119.9 |

C#CC(CCl)c1ccccc1:

| bond | radicals formed | enthalpy of homolysis (kcal/mol) |
| --- | --- | --- |
| C-C | C#C[CH]c1ccccc1 + [CH2]Cl | 66.7 |
| C-H | C#C[C](CCl)c1ccccc1 + [H] (hydrogen atom) | 79.1 |
| C-Cl | C#CC([CH2])c1ccccc1 + [Cl] (chlorine atom) | 85.6 |
| C-C | C#C[CH]CCl + [c]1ccccc1 (phenyl radical) | 90.7 |
| C-H | C#CC([CH]Cl)c1ccccc1 + [H] (hydrogen atom) | 98.7 |
| C-C | [C]#C + ClC[CH]c1ccccc1 | 111.0 |
| C-H | C#CC(CCl)c1c[c]ccc1 + [H] (hydrogen atom) | 112.7 |
| C-H | C#CC(CCl)c1[c]cccc1 + [H] (hydrogen atom) | 112.8 |
| C-H | C#CC(CCl)c1cc[c]cc1 + [H] (hydrogen atom) | 113.0 |
| C-H | [C]#CC(CCl)c1ccccc1 + [H] (hydrogen atom) | 133.3 |

CC(C)(C)C(N)C(=O)NCc1ccccc1:

| bond | radicals formed | enthalpy of homolysis (kcal/mol) |
| --- | --- | --- |
| C-C | C[C](C)C (tert-butyl radical) + N[CH]C(=O)NCc1ccccc1 | 74.2 |
| C-H | CC(C)(C)C(N)C(=O)N[CH]c1ccccc1 + [H] (hydrogen atom) | 82.1 |
| C-C | CC(C)(C)[CH]N + O=[C]NCc1ccccc1 | 82.9 |
| C-N | CC(C)(C)[CH]C(=O)NCc1ccccc1 + [NH2] (amino radical) | 83.0 |
| C-C | [CH3] (methyl radical) + C[C](C)C(N)C(=O)NCc1ccccc1 | 85.1 |
| C-N | CC(C)(C)C(N)C([NH])=O + [CH2]c1ccccc1 (benzyl radical) | 85.6 |
| C-H | CC(C)(C)[C](N)C(=O)NCc1ccccc1 + [H] (hydrogen atom) | 86.7 |
| C-C | [CH2]NC(=O)C(N)C(C)(C)C + [c]1ccccc1 (phenyl radical) | 96.3 |
| C-N | CC(C)(C)C(N)[C]=O + [NH]Cc1ccccc1 | 98.3 |
| N-H | CC(C)(C)C([NH])C(=O)NCc1ccccc1 + [H] (hydrogen atom) | 100.1 |
| C-H | [CH2]C(C)(C)C(N)C(=O)NCc1ccccc1 + [H] (hydrogen atom) | 101.1 |
| N-H | CC(C)(C)C(N)C(=O)[N]Cc1ccccc1 + [H] (hydrogen atom) | 109.2 |
| C-H | CC(C)(C)C(N)C(=O)NCc1[c]cccc1 + [H] (hydrogen atom) | 112.3 |
| C-H | CC(C)(C)C(N)C(=O)NCc1c[c]ccc1 + [H] (hydrogen atom) | 112.4 |
| C-H | CC(C)(C)C(N)C(=O)NCc1cc[c]cc1 + [H] (hydrogen atom) | 112.7 |